# Calculated bonds broken and formed (isolated molecules, 298.15 K, bond dissociation enthalpies in kJ/mol, ±2 kJ/mol)

C=CCCC(C=C)C(C)=O + hydrogen chloride, Cl → C=CCCC(Cl)C(C)=O + ethylene, C=C
Broken: C-C in C=CCCC(C=C)C(C)=O 383.7, Cl-H in hydrogen chloride, Cl 431.1
Formed: C-Cl in C=CCCC(Cl)C(C)=O 315.1, C-H in ethylene, C=C 462.1
ΔH = 814.8 - 777.2 = 37.6 kJ/mol

C=CCCC(C=C)CC#N + chlorine, ClCl → C=CCCCl + C=CC(Cl)CC#N
Broken: C-C in C=CCCC(C=C)CC#N 321.5, Cl-Cl in chlorine, ClCl 242.0
Formed: C-Cl in C=CCCCl 355.4, C-Cl in C=CC(Cl)CC#N 292.5
ΔH = 563.5 - 647.9 = -84.4 kJ/mol

C=CCCC(C=C)CC(C)=O + chlorine, ClCl → acetyl chloride, CC(=O)Cl + C=CCCC(C=C)CCl
Broken: C-C in C=CCCC(C=C)CC(C)=O 352.6, Cl-Cl in chlorine, ClCl 242.0
Formed: C-Cl in acetyl chloride, CC(=O)Cl 352.4, C-Cl in C=CCCC(C=C)CCl 359.2
ΔH = 594.6 - 711.6 = -117.0 kJ/mol